## Calculated proton affinities (gas phase, 298.15 K, ±0.5 kcal/mol)

### C=CC=CCOC(C=C)C=O

{"ion_formed": "C=CC=CC[OH+]C(C=C)C=O", "atom": "O", "proton_affinity_kcal_per_mol": 202.3}
{"ion_formed": "C=CC=CCOC(C=C)C=[OH+]", "atom": "O", "proton_affinity_kcal_per_mol": 198.8}

### C=CC=CCOC(C=C)OC

{"ion_formed": "C=CC=CCOC(C=C)[OH+]C", "atom": "O", "proton_affinity_kcal_per_mol": 204.2}
{"ion_formed": "C=CC=CC[OH+]C(C=C)OC", "atom": "O", "proton_affinity_kcal_per_mol": 203.5}

### C=CC=CCOC(F)C=C

{"ion_formed": "C=CC=CC[OH+]C(F)C=C", "atom": "O", "proton_affinity_kcal_per_mol": 191.5}

### C=CCC(C=C)OCC=CCC

{"ion_formed": "C=CCC(C=C)[OH+]CC=CCC", "atom": "O", "proton_affinity_kcal_per_mol": 207.4}

### C=CCC(C=C)OCC=CCCl

{"ion_formed": "C=CCC(C=C)[OH+]CC=CCCl", "atom": "O", "proton_affinity_kcal_per_mol": 205.6}

### C=CCC(C=C)OCC=CCN

{"ion_formed": "C=CCC(C=C)OCC=CC[NH3+]", "atom": "N", "proton_affinity_kcal_per_mol": 232.6}